Computed bond lengths and angles of CC[P@](C)c1cc(C(O)(O)[C@]2(C)c3nsnc3[C@@H]2F)ccc1F (gas phase, atoms numbered as in the SMILES, hydrogens last):

bond	length (Å)
C1-C2	1.525
C2-P3	1.844
P3-C4	1.838
P3-C5	1.835
C5:C6	1.397
C6:C7	1.394
C7-C8	1.517
C8-O9	1.407
C8-O10	1.401
C8-C11	1.545
C11-C12	1.519
C11-C13	1.529
C13:N14	1.317
N14:S15	1.654
S15:N16	1.649
N16:C17	1.318
C17-C18	1.516
C18-F19	1.380
C7:C20	1.391
C20:C21	1.390
C21:C22	1.382
C22-F23	1.347
C22:C5	1.393
C18-C11	1.605
C17:C13	1.390

angle	value (degrees)
C1-C2-P3	111.7
C2-P3-C4	100.3
C2-P3-C5	100.8
C4-P3-C5	102.2
P3-C5-C6	117.0
P3-C5-C22	126.7
C6-C5-C22	116.3
C5-C6-C7	122.2
C6-C7-C8	120.0
C6-C7-C20	119.2
C8-C7-C20	120.7
C7-C8-O9	112.3
C7-C8-O10	106.4
C7-C8-C11	110.5